# Dog cut from potassium bromide, K31Br31, computed

Root-mean-square spreads of the atoms along three axes (Å): as cut 7.8 × 4.3 × 2.6, relaxed 6.7 × 3.1 × 2.4

Energy released: 11.9 eV, ±2%